A relaxed molecule, calculated positions (Å). Atoms in the order of the SMILES, hydrogens last

C#C[C@H](CC(F)F)OC(C)=O

atom x y z
C1 -2.22 -2.25 -0.33
C2 -1.31 -1.54 0.00
C3 -0.22 -0.67 0.42
C4 -0.56 0.06 1.71
C5 0.57 0.92 2.19
F6 1.66 0.15 2.45
F7 0.22 1.52 3.36
O8 0.03 0.35 -0.57
C9 0.73 -0.05 -1.65
C10 0.88 1.07 -2.63
O11 1.16 -1.17 -1.78
H12 -3.02 -2.89 -0.62
H13 0.69 -1.26 0.54
H14 -0.79 -0.67 2.48
H15 -1.44 0.69 1.55
H16 0.87 1.70 1.49
H17 1.28 1.95 -2.13
H18 1.55 0.76 -3.43
H19 -0.09 1.32 -3.04

Angles: C1–C2–C3 179°, C2–C3–C4 111°, C2–C3–O8 111°, C4–C3–O8 106°, C3–C4–C5 112°, C4–C5–F6 110°, C4–C5–F7 110°, F6–C5–F7 107°, C3–O8–C9 115°, O8–C9–C10 111°, O8–C9–O11 123°, C10–C9–O11 126°